Computed bond lengths and angles (isolated molecules, atoms numbered as in the SMILES, hydrogens last):

CS[C@H]1C=C[C@@H](c2ccccc2)C=C1

bond	length (Å)
C1-S2	1.799
S2-C3	1.830
C3-C4	1.495
C4=C5	1.334
C5-C6	1.503
C6-C7	1.518
C7:C8	1.392
C8:C9	1.393
C9:C10	1.389
C10:C11	1.392
C11:C12	1.389
C6-C13	1.503
C13=C14	1.334
C14-C3	1.495
C12:C7	1.395

angle	value (degrees)
C1-S2-C3	100.2
S2-C3-C4	111.3
S2-C3-C14	111.3
C4-C3-C14	112.8
C3-C4-C5	123.5
C4-C5-C6	124.1
C5-C6-C7	111.4
C5-C6-C13	111.7
C7-C6-C13	111.5
C6-C7-C8	120.9
C6-C7-C12	120.3
C8-C7-C12	118.8
C7-C8-C9	120.7
C8-C9-C10	120.0

CS[C@H]1C=C[C@H](c2ccccc2)C=C1

bond	length (Å)
C1-S2	1.799
S2-C3	1.836
C3-C4	1.492
C4=C5	1.334
C5-C6	1.503
C6-C7	1.518
C7:C8	1.392
C8:C9	1.393
C9:C10	1.389
C10:C11	1.393
C11:C12	1.388
C6-C13	1.503
C13=C14	1.334
C14-C3	1.492
C12:C7	1.395

angle	value (degrees)
C1-S2-C3	99.9
S2-C3-C4	110.3
S2-C3-C14	110.4
C4-C3-C14	113.0
C3-C4-C5	123.2
C4-C5-C6	123.9
C5-C6-C7	110.6
C5-C6-C13	111.9
C7-C6-C13	110.8
C6-C7-C8	121.1
C6-C7-C12	119.9
C8-C7-C12	118.9
C7-C8-C9	120.7
C8-C9-C10	120.0

C=C[C@@H](C[C@H](C=C)C(C)(C)C)OC(C)=O

bond	length (Å)
C1=C2	1.331
C2-C3	1.493
C3-C4	1.524
C4-C5	1.533
C5-C6	1.503
C6=C7	1.333
C5-C8	1.556
C8-C9	1.528
C8-C10	1.530
C8-C11	1.529
C3-O12	1.450
O12-C13	1.345
C13-C14	1.501
C13=O15	1.205

angle	value (degrees)
C1-C2-C3	123.3
C2-C3-C4	112.9
C2-C3-O12	105.9
C4-C3-O12	108.5
C3-C4-C5	112.8
C4-C5-C6	109.0
C4-C5-C8	113.0
C6-C5-C8	112.7
C5-C6-C7	124.5
C5-C8-C9	112.0
C5-C8-C10	109.8
C5-C8-C11	108.9
C9-C8-C10	109.1
C9-C8-C11	109.0

C=C[C@H](C[C@H](C=C)C(C)(C)C)OC(C)=O

bond	length (Å)
C1=C2	1.332
C2-C3	1.497
C3-C4	1.524
C4-C5	1.535
C5-C6	1.501
C6=C7	1.333
C5-C8	1.553
C8-C9	1.529
C8-C10	1.528
C8-C11	1.528
C3-O12	1.456
O12-C13	1.341
C13-C14	1.501
C13=O15	1.206

angle	value (degrees)
C1-C2-C3	122.0
C2-C3-C4	112.6
C2-C3-O12	111.4
C4-C3-O12	112.2
C3-C4-C5	113.3
C4-C5-C6	109.1
C4-C5-C8	112.7
C6-C5-C8	113.0
C5-C6-C7	124.5
C5-C8-C9	109.4
C5-C8-C10	109.1
C5-C8-C11	111.9
C9-C8-C10	108.0
C9-C8-C11	109.2

C=C[C@@H](N/C=C/c1ccc(Cl)cc1)OC

bond	length (Å)
C1=C2	1.330
C2-C3	1.502
C3-N4	1.432
N4-C5	1.380
C5=C6	1.344
C6-C7	1.461
C7:C8	1.399
C8:C9	1.389
C9:C10	1.387
C10-Cl11	1.733
C10:C12	1.390
C12:C13	1.387
C3-O14	1.417
O14-C15	1.414
C13:C7	1.401

angle	value (degrees)
C1-C2-C3	124.5
C2-C3-N4	111.7
C2-C3-O14	105.3
N4-C3-O14	114.4
C3-N4-C5	121.8
N4-C5-C6	125.4
C5-C6-C7	125.0
C6-C7-C8	119.1
C6-C7-C13	123.3
C8-C7-C13	117.6
C7-C8-C9	121.7
C8-C9-C10	119.2
C9-C10-Cl11	119.7
C9-C10-C12	120.6

CC(=O)C/C=C\c1cccc(CC(C)=O)c1

bond	length (Å)
C1-C2	1.505
C2=O3	1.211
C2-C4	1.519
C4-C5	1.496
C5=C6	1.338
C6-C7	1.473
C7:C8	1.399
C8:C9	1.387
C9:C10	1.393
C10:C11	1.391
C11-C12	1.498
C12-C13	1.523
C13-C14	1.506
C13=O15	1.210
C11:C16	1.393
C16:C7	1.394

angle	value (degrees)
C1-C2-O3	122.2
C1-C2-C4	115.6
O3-C2-C4	122.2
C2-C4-C5	115.1
C4-C5-C6	125.9
C5-C6-C7	124.9
C6-C7-C8	120.8
C6-C7-C16	120.4
C8-C7-C16	118.8
C7-C8-C9	120.3
C8-C9-C10	120.2
C9-C10-C11	120.2
C10-C11-C12	121.2
C10-C11-C16	119.1